## Computed geometry (gas phase, Å, at the energy minimum)

### N#CCCCCC1CC1, C8H13N

Rotational constants (GHz): 3.507, 0.648, 0.573

22
C8H13N
C 0.4706 1.7078 -0.9140
C -0.0615 -0.1749 0.6696
H -0.7113 -1.3877 3.0900
H 1.3617 -1.4164 1.7013
H -0.1597 0.5429 1.4895
H -1.2890 2.5354 -2.0036
C -1.9059 -2.3522 1.6883
C -0.5536 1.7462 -2.0111
C 0.8772 2.1175 -2.2987
H 1.4709 1.4171 -2.8676
H 0.4986 -2.2365 0.4121
N -2.9379 -2.5578 1.2094
H 0.4095 2.5034 -0.1822
C 0.9063 0.3746 -0.3701
H 1.1022 3.1569 -2.4810
H -0.2075 -3.0204 2.6788
H 1.9060 0.4593 0.0657
H -1.0527 -0.2726 0.2205
H -0.9095 0.7977 -2.3871
C -0.5860 -2.0873 2.2630
C 0.3844 -1.5180 1.2261
H 0.9869 -0.3351 -1.1991

### N#CCCCCC1CCC1, C9H15N

Rotational constants (GHz): 3.405, 0.460, 0.447

25
C9H15N
C -0.6785 0.7425 -0.2453
H 1.3388 -2.2297 1.9024
H -1.2180 2.1035 1.3304
C 2.6443 -2.2592 0.1476
C 0.6931 -1.3607 0.0109
H 0.2326 1.2857 -0.5146
H 2.4048 -0.1230 0.5562
N -3.2894 2.0565 -2.6337
H -1.1466 3.4250 -0.7913
H 2.7473 -2.8793 -0.7416
H -1.2242 -0.9948 0.8991
C -2.0384 2.8782 -0.4835
H 2.3939 -0.4404 -1.1905
C 1.2922 -2.5115 0.8495
H -1.1069 0.3703 -1.1796
H 0.8414 -3.4981 0.7647
H -2.5623 1.1639 0.7059
H -2.6860 3.5778 0.0435
H 0.2974 -1.7577 -0.9275
C 2.1351 -0.8471 -0.2151
H 3.5513 -2.3382 0.7418
C -0.3177 -0.4352 0.6495
C -1.6571 1.7004 0.4163
H 0.0908 -0.0642 1.5956
C -2.7380 2.4353 -1.6908